**Electron affinities of radicals, calculated (isolated molecules, 298.15 K, from a machine-learned potential, ±2 kJ/mol)**

radical: anion; electron affinity (kJ/mol)
- C1CCC23COCCC2CC[N]CCC3OC1: C1CCC23COCCC2CC[N-]CCC3OC1; 111.2
- CC1C[C](N(C)C)C(=O)O1: CC1C[C-](N(C)C)C(=O)O1; 112.9
- CN(C)[C]1C(=O)NC(=O)C1C(=O)O: CN(C)[C-]1C(=O)NC(=O)C1C(=O)O; 200.9
- COC(=O)[C]1NC(=O)NC1=O: COC(=O)[c-]1[nH]c(=O)[nH]c1=O; 248.3
- CN(C)C1[C](C(=O)O)C(=O)NC1=O: CN(C)C1C(=O)NC(=O)[C-]1C(=O)O; 338.8
- COC(=O)C1[N]C(=O)NC1=O: COC(=O)C1[N-]C(=O)NC1=O; 340.8
- CN(C)C1C(=O)[N]C(=O)C1C(=O)O: CN(C)C1C(=O)[N-]C(=O)C1C(=O)O; 382.5
- CN(C)C1C(=O)NC(=O)C1C([O])=O: CN(C)C1C(=O)NC(=O)C1C(=O)[O-]; 394.9
- COC(=O)C1NC(=O)[N]C1=O: COC(=O)C1NC(=O)[N-]C1=O; 411.5